Electron affinities of radicals (computed, gas phase, 298.15 K, machine-learned potential, ±2 kJ/mol):

radical: anion; electron affinity (kJ/mol)
C=C[C](C(=C)C)S(C)=O: C=C[C-](C(=C)C)S(C)=O; 171